One bond to hydrogen stretched or pressed: calculated positions (Å) and forces (kcal/mol/Å, ±0.2); atoms in the order of the SMILES, hydrogens last

| molecule | bond | relaxed length (Å) | length (Å) | force on H, away from its neighbour (kcal/mol/Å) | energy above the relaxed shape (kcal/mol) |
| --- | --- | --- | --- | --- | --- |
| CC#CC1=CCC[C@@H]1C(F)F | C7–H19 | 1.088 | 1.414 | -104.6 | 23.1 |

CC#CC1=CCC[C@@H]1C(F)F

21
positions, forces
C 3.920 0.891 -0.624 -0.1 -0.3 -0.9
C 2.580 0.429 -0.281 0.7 0.4 0.0
C 1.479 0.023 0.010 -0.5 0.2 0.0
C 0.155 -0.383 0.334 -0.7 -1.0 0.4
C -0.260 -1.615 0.658 0.1 0.8 -0.1
C -1.743 -1.676 0.879 -5.3 -0.6 -2.1
C -2.155 -0.194 0.944 -74.0 13.9 -38.6
C -1.008 0.588 0.279 -5.2 1.2 -2.3
C -1.310 0.972 -1.150 -2.2 0.6 -1.4
F -1.772 -0.103 -1.846 1.1 0.6 -0.2
F -2.299 1.909 -1.180 1.5 -0.1 -0.6
H 4.166 0.628 -1.653 -0.1 0.2 0.7
H 4.662 0.436 0.029 0.1 0.0 0.1
H 3.994 1.972 -0.523 -0.1 -0.1 0.1
H 0.392 -2.475 0.717 -0.4 0.1 0.2
H -2.005 -2.216 1.790 -0.4 0.7 -0.3
H -2.226 -2.195 0.048 0.6 0.0 0.4
H -2.232 0.119 1.984 -6.3 1.3 -2.7
H -3.400 0.060 0.323 91.7 -17.9 47.0
H -0.777 1.517 0.802 -0.6 0.0 0.2
H -0.449 1.372 -1.684 0.1 -0.1 0.1